Enthalpies of isomers of C15H21NSi (calculated, isolated molecules, 298.15 K, ±0.012 eV)

{"isomer": "C[Si](C)(C)[C@@H]1C=C[C@H](c2ccc(N)cc2)C=C1", "delta_h_relative_to_the_lowest_isomer_listed_ev": 0.023}
{"isomer": "C[Si](C)(C)[C@@H]1C=C[C@@H](c2ccc(N)cc2)C=C1", "delta_h_relative_to_the_lowest_isomer_listed_ev": 0.000}